Conformers of Nc1ccc(/C=C/[C@@H](C=O)[C@H]2CO2)cc1, computed (isolated molecules, atoms numbered as in the SMILES, hydrogens last, ±0.1 kcal/mol)

conformer: shape | energy above the lowest (kcal/mol)
- 1: H16-N1-C2-C3 -157°; C4-C5-C6-C7 -175°; C6-C7-C8-C9 111°; C7-C8-C9-O10 101°; C7-C8-C11-C12 89° | 0.00
- 2: H16-N1-C2-C3 157°; C4-C5-C6-C7 -7°; C6-C7-C8-C9 114°; C7-C8-C9-O10 -148°; C7-C8-C11-C12 -155° | 0.17
- 3: H16-N1-C2-C3 -26°; C4-C5-C6-C7 -174°; C6-C7-C8-C9 134°; C7-C8-C9-O10 5°; C7-C8-C11-C12 96° | 0.28
- 4: H16-N1-C2-C3 -26°; C4-C5-C6-C7 178°; C6-C7-C8-C9 -25°; C7-C8-C9-O10 122°; C7-C8-C11-C12 -29° | 0.32
- 5: H16-N1-C2-C3 -26°; C4-C5-C6-C7 -175°; C6-C7-C8-C9 -96°; C7-C8-C9-O10 -120°; C7-C8-C11-C12 -154° | 0.32